Conformers of CP(C)S[C@H]1C[C@@H](S)[C@H]1C#N (computed, isolated molecules, atoms numbered as in the SMILES, hydrogens last, machine-learned potential, ±0.4 kJ/mol)

| conformer | shape | energy above the lowest (kJ/mol) |
| --- | --- | --- |
| 1 | C1-P2-S4-C5 128°; P2-S4-C5-C6 -164°; C6-C7-S8-H22 58° | 0.00 |
| 2 | C1-P2-S4-C5 134°; P2-S4-C5-C6 -37°; C6-C7-S8-H22 57° | 0.08 |
| 3 | C1-P2-S4-C5 130°; P2-S4-C5-C6 180°; C6-C7-S8-H22 53° | 5.72 |
| 4 | C1-P2-S4-C5 155°; P2-S4-C5-C6 85°; C6-C7-S8-H22 58° | 6.66 |
| 5 | C1-P2-S4-C5 -51°; P2-S4-C5-C6 174°; C6-C7-S8-H22 59° | 7.46 |